Calculated conformers (gas phase, atoms numbered as in the SMILES, hydrogens last, ±0.4 kJ/mol)

O=C(CO)NCF

| conformer | shape | energy above the lowest (kJ/mol) |
| --- | --- | --- |
| 1 | O1-C2-C3-O4 -2°; C2-C3-O4-H10 2°; O1-C2-N5-C6 -9°; C2-N5-C6-F7 -89°; hydrogen bond O4-H···O1 2.01 Å | 0.0 |
| 2 | O1-C2-C3-O4 179°; C2-C3-O4-H10 175°; O1-C2-N5-C6 6°; C2-N5-C6-F7 91° | 1.3 |
| 3 | O1-C2-C3-O4 170°; C2-C3-O4-H10 -90°; O1-C2-N5-C6 -7°; C2-N5-C6-F7 -93° | 1.5 |
| 4 | O1-C2-C3-O4 0°; C2-C3-O4-H10 1°; O1-C2-N5-C6 -169°; C2-N5-C6-F7 78°; hydrogen bond O4-H···O1 1.99 Å | 3.8 |
| 5 | O1-C2-C3-O4 163°; C2-C3-O4-H10 -61°; O1-C2-N5-C6 -176°; C2-N5-C6-F7 78° | 20.1 |

O=C(CO)NCS

| conformer | shape | energy above the lowest (kJ/mol) |
| --- | --- | --- |
| 1 | O1-C2-C3-O4 0°; C2-C3-O4-H10 0°; O1-C2-N5-C6 9°; C2-N5-C6-S7 76°; N5-C6-S7-H14 -70°; hydrogen bond O4-H···O1 2.01 Å | 0.0 |
| 2 | O1-C2-C3-O4 -178°; C2-C3-O4-H10 174°; O1-C2-N5-C6 6°; C2-N5-C6-S7 76°; N5-C6-S7-H14 -70° | 1.5 |

O=C(CO)NCc1ccc(C(F)(F)F)cc1

| conformer | shape | energy above the lowest (kJ/mol) |
| --- | --- | --- |
| 1 | O1-C2-C3-O4 1°; C2-C3-O4-H19 -2°; O1-C2-N5-C6 -3°; C2-N5-C6-C7 -93°; N5-C6-C7-C8 68°; hydrogen bond O4-H···O1 2.00 Å | 0.0 |
| 2 | O1-C2-C3-O4 -3°; C2-C3-O4-H19 3°; O1-C2-N5-C6 5°; C2-N5-C6-C7 91°; N5-C6-C7-C8 108°; hydrogen bond O4-H···O1 2.00 Å | 0.3 |
| 3 | O1-C2-C3-O4 180°; C2-C3-O4-H19 179°; O1-C2-N5-C6 3°; C2-N5-C6-C7 90°; N5-C6-C7-C8 104° | 1.1 |
| 4 | O1-C2-C3-O4 -171°; C2-C3-O4-H19 94°; O1-C2-N5-C6 2°; C2-N5-C6-C7 91°; N5-C6-C7-C8 107° | 1.5 |

O=C(CO)NCc1ccccc1

| conformer | shape | energy above the lowest (kJ/mol) |
| --- | --- | --- |
| 1 | O1-C2-C3-O4 3°; C2-C3-O4-H15 -3°; O1-C2-N5-C6 -4°; C2-N5-C6-C7 -94°; N5-C6-C7-C8 -111°; hydrogen bond O4-H···O1 1.99 Å | 0.0 |
| 2 | O1-C2-C3-O4 -1°; C2-C3-O4-H15 0°; O1-C2-N5-C6 -8°; C2-N5-C6-C7 -93°; N5-C6-C7-C8 72°; hydrogen bond O4-H···O1 1.99 Å | 0.1 |
| 3 | O1-C2-C3-O4 1°; C2-C3-O4-H15 -1°; O1-C2-N5-C6 1°; C2-N5-C6-C7 -170°; N5-C6-C7-C8 79°; hydrogen bond O4-H···O1 1.98 Å | 2.5 |
| 4 | O1-C2-C3-O4 180°; C2-C3-O4-H15 177°; O1-C2-N5-C6 4°; C2-N5-C6-C7 91°; N5-C6-C7-C8 105° | 2.9 |
| 5 | O1-C2-C3-O4 172°; C2-C3-O4-H15 -85°; O1-C2-N5-C6 6°; C2-N5-C6-C7 91°; N5-C6-C7-C8 -74° | 3.1 |

O=C(CO)NCc1cccs1

| conformer | shape | energy above the lowest (kJ/mol) |
| --- | --- | --- |
| 1 | O1-C2-C3-O4 3°; C2-C3-O4-H14 -3°; O1-C2-N5-C6 9°; C2-N5-C6-C7 82°; N5-C6-C7-C8 -83°; hydrogen bond O4-H···O1 1.99 Å | 0.0 |
| 2 | O1-C2-C3-O4 7°; C2-C3-O4-H14 -7°; O1-C2-N5-C6 2°; C2-N5-C6-C7 144°; N5-C6-C7-C8 116°; hydrogen bond O4-H···O1 2.00 Å | 1.1 |
| 3 | O1-C2-C3-O4 169°; C2-C3-O4-H14 -89°; O1-C2-N5-C6 -5°; C2-N5-C6-C7 -83°; N5-C6-C7-C8 83° | 2.9 |
| 4 | O1-C2-C3-O4 -170°; C2-C3-O4-H14 85°; O1-C2-N5-C6 2°; C2-N5-C6-C7 129°; N5-C6-C7-C8 126° | 3.3 |

O=C(COC(F)(F)F)NCC(F)(F)F

| conformer | shape | energy above the lowest (kJ/mol) |
| --- | --- | --- |
| 1 | O1-C2-C3-O4 178°; C2-C3-O4-C5 178°; C3-O4-C5-F6 59°; O1-C2-N9-C10 3°; C2-N9-C10-C11 107° | 0.0 |
| 2 | O1-C2-C3-O4 177°; C2-C3-O4-C5 171°; C3-O4-C5-F6 177°; O1-C2-N9-C10 -3°; C2-N9-C10-C11 -108° | 0.1 |
| 3 | O1-C2-C3-O4 175°; C2-C3-O4-C5 -106°; C3-O4-C5-F6 57°; O1-C2-N9-C10 2°; C2-N9-C10-C11 108° | 1.9 |
| 4 | O1-C2-C3-O4 -174°; C2-C3-O4-C5 104°; C3-O4-C5-F6 -175°; O1-C2-N9-C10 4°; C2-N9-C10-C11 109° | 2.1 |
| 5 | O1-C2-C3-O4 -179°; C2-C3-O4-C5 111°; C3-O4-C5-F6 -177°; O1-C2-N9-C10 4°; C2-N9-C10-C11 107° | 2.1 |